Bond dissociation enthalpies (computed, isolated molecules, 298.15 K, from a machine-learned potential, ±0.02 eV)

CC(C)c1cccc(C(=O)CO)c1

bond: radicals formed, bond dissociation enthalpy (eV)
- C-C: [CH3] + C[CH]c1cccc(C(=O)CO)c1, 3.330
- C-C: C[CH]C + O=C(CO)c1c[c]ccc1, 4.396
- C-C: CC(C)c1c[c]ccc1 + O=[C]CO, 4.383
- C-C: CC(C)c1cccc([C]=O)c1 + [CH2]O, 3.597
- C-O: [CH2]C(=O)c1cccc(C(C)C)c1 + [OH], 3.927
- C-H: [CH2]C(C)c1cccc(C(=O)CO)c1 + [H], 4.406
- C-H: C[C](C)c1cccc(C(=O)CO)c1 + [H], 3.766
- C-H: CC(C)c1[c]ccc(C(=O)CO)c1 + [H], 4.865
- C-H: CC(C)c1c[c]cc(C(=O)CO)c1 + [H], 4.891
- C-H: CC(C)c1cc[c]c(C(=O)CO)c1 + [H], 4.869
- C-H: CC(C)c1cccc(C(=O)[CH]O)c1 + [H], 3.496
- O-H: CC(C)c1cccc(C(=O)C[O])c1 + [H], 4.734
- C-H: CC(C)c1[c]c(C(=O)CO)ccc1 + [H], 4.827

CCC(=O)c1cccc(C#N)c1

- C-C: [CH3] + [CH2]C(=O)c1cccc(C#N)c1, 3.679
- C-C: [CH2]C + N#Cc1cccc([C]=O)c1, 3.697
- C-C: CC[C]=O + N#Cc1c[c]ccc1, 4.243
- C-C: CCC(=O)c1c[c]ccc1 + [C]#N, 5.767
- C-H: [CH2]CC(=O)c1cccc(C#N)c1 + [H], 4.419
- C-H: C[CH]C(=O)c1cccc(C#N)c1 + [H], 3.958
- C-H: CCC(=O)c1[c]ccc(C#N)c1 + [H], 4.877
- C-H: CCC(=O)c1c[c]cc(C#N)c1 + [H], 4.917
- C-H: CCC(=O)c1cc[c]c(C#N)c1 + [H], 4.974
- C-H: CCC(=O)c1[c]c(C#N)ccc1 + [H], 4.920

CCC(=O)c1cccc(C(=O)OC)c1

- C-C: [CH3] + [CH2]C(=O)c1cccc(C(=O)OC)c1, 3.673
- C-C: [CH2]C + COC(=O)c1cccc([C]=O)c1, 3.676
- C-C: CC[C]=O + COC(=O)c1c[c]ccc1, 4.261
- C-C: CCC(=O)c1c[c]ccc1 + CO[C]=O, 4.679
- C-O: CCC(=O)c1cccc([C]=O)c1 + C[O], 4.380
- C-O: CCC(=O)c1cccc(C([O])=O)c1 + [CH3], 3.822
- C-H: [CH2]CC(=O)c1cccc(C(=O)OC)c1 + [H], 4.414
- C-H: C[CH]C(=O)c1cccc(C(=O)OC)c1 + [H], 3.963
- C-H: CCC(=O)c1[c]ccc(C(=O)OC)c1 + [H], 4.871
- C-H: CCC(=O)c1c[c]cc(C(=O)OC)c1 + [H], 4.899
- C-H: CCC(=O)c1cc[c]c(C(=O)OC)c1 + [H], 4.938
- C-H: [CH2]OC(=O)c1cccc(C(=O)CC)c1 + [H], 4.306
- C-H: CCC(=O)c1[c]c(C(=O)OC)ccc1 + [H], 4.893

CCC(=O)c1cccc(C(C)(C)C)c1

- C-C: [CH3] + [CH2]C(=O)c1cccc(C(C)(C)C)c1, 3.685
- C-C: [CH2]C + CC(C)(C)c1cccc([C]=O)c1, 3.645
- C-C: CC[C]=O + CC(C)(C)c1c[c]ccc1, 4.251
- C-C: CCC(=O)c1c[c]ccc1 + C[C](C)C, 4.281
- C-C: CCC(=O)c1cccc([C](C)C)c1 + [CH3], 3.308
- C-H: [CH2]CC(=O)c1cccc(C(C)(C)C)c1 + [H], 4.410
- C-H: C[CH]C(=O)c1cccc(C(C)(C)C)c1 + [H], 3.970
- C-H: CCC(=O)c1[c]ccc(C(C)(C)C)c1 + [H], 4.854
- C-H: CCC(=O)c1c[c]cc(C(C)(C)C)c1 + [H], 4.879
- C-H: CCC(=O)c1cc[c]c(C(C)(C)C)c1 + [H], 4.833
- C-H: [CH2]C(C)(C)c1cccc(C(=O)CC)c1 + [H], 4.437
- C-H: CCC(=O)c1[c]c(C(C)(C)C)ccc1 + [H], 4.787